# Reaction enthalpies from bond strengths, computed (gas phase, 298.15 K, bond dissociation enthalpies in kJ/mol, from a machine-learned potential, ±2 kJ/mol)

NC(=O)CC=CCC(=O)O + O → O=C(O)O + CC=CCC(N)=O; broken C-C in NC(=O)CC=CCC(=O)O 333, O-H in O 496; formed C-O in O=C(O)O 465, C-H in CC=CCC(N)=O 366; ΔH 829 - 831 = -2 kJ/mol